Proton affinities (computed, gas phase, 298.15 K, ±1.9 kJ/mol):

FN1CCC(C2CC2)C1

ion formed           atom  proton affinity (kJ/mol)
F[NH+]1CCC(C2CC2)C1  N     883

FN1CCC(S)C1

ion formed        atom  proton affinity (kJ/mol)
F[NH+]1CCC(S)C1   N     867
FN1CCC([SH2+])C1  S     800

FN1CCCC1

ion formed    atom  proton affinity (kJ/mol)
F[NH+]1CCCC1  N     873

N#CC1CCN(F)C1

ion formed         atom  proton affinity (kJ/mol)
N#CC1CC[NH+](F)C1  N     825
[NH+]#CC1CCN(F)C1  N     801